**Calculated electron affinities of radicals (gas phase, 298.15 K, ±2 kJ/mol)**

| radical | anion | electron affinity (kJ/mol) |
| --- | --- | --- |
| [O]C(=O)c1nc2ccc([N+](=O)[O-])cc2[nH]1 | O=C([O-])c1nc2ccc([N+](=O)[O-])cc2[nH]1 | 438 |
| O=C(O)C1=Nc2ccc([N+](=O)[O-])cc2[N]1 | O=C(O)c1nc2ccc([N+](=O)[O-])cc2[n-]1 | 442 |
| COC1CC([O])CO1 | COC1CC([O-])CO1 | 209 |
| COCC1CC[C](C(=O)O)CC1 | COCC1CC[C-](C(=O)O)CC1 | 154 |
| COCC1CCC(C([O])=O)CC1 | COCC1CCC(C(=O)[O-])CC1 | 331 |
| [CH2]C(=O)Oc1ccnc(C2CC2)n1 | [CH2-]C(=O)Oc1ccnc(C2CC2)n1 | 247 |